Relaxed molecules: calculated positions (Å); atoms in the order of the SMILES, hydrogens last

Positions:
C1 -0.081 -0.793 2.796
C2 -0.303 0.122 1.600
C3 0.450 -0.304 0.348
Br4 -0.238 -2.049 -0.272
P5 0.466 1.024 -0.935
C6 -1.267 0.997 -1.527
C7 1.299 0.175 -2.326
H8 0.978 -0.840 3.052
H9 -0.424 -1.804 2.584
H10 -0.622 -0.424 3.666
H11 0.037 1.132 1.845
H12 -1.367 0.192 1.370
H13 1.491 -0.521 0.591
H14 -1.933 1.365 -0.748
H15 -1.346 1.673 -2.378
H16 -1.580 -0.002 -1.828
H17 2.327 -0.055 -2.048
H18 1.326 0.855 -3.178
H19 0.790 -0.744 -2.612

Bonds of each atom but hydrogen, with their lengths:
C1: C2 1.522, H8 1.091, H9 1.088, H10 1.089
C2: C1 1.522, C3 1.522, H11 1.093, H12 1.091
C3: C2 1.522, Br4 1.976, P5 1.847, H13 1.091
Br4: C3 1.976
P5: C3 1.847, C6 1.832, C7 1.830
C6: P5 1.832, H14 1.089, H15 1.090, H16 1.089
C7: P5 1.830, H17 1.089, H18 1.090, H19 1.089

SMILES: CC[C@@H](Br)P(C)C


Positions:
N1 0.228 -0.981 -1.679
C2 -1.008 -0.900 -0.907
C3 -1.020 0.386 -0.090
C4 0.047 0.404 0.961
C5 1.093 1.228 0.922
O6 2.106 1.295 1.832
H7 1.022 -0.958 -1.052
H8 0.277 -1.852 -2.188
H9 -1.159 -1.751 -0.232
H10 -1.844 -0.889 -1.606
H11 -0.880 1.230 -0.768
H12 -2.001 0.497 0.377
H13 -0.037 -0.306 1.780
H14 1.231 1.951 0.130
H15 1.943 0.646 2.522

Bonds of each atom but hydrogen, with their lengths:
N1: C2 1.460, H7 1.012, H8 1.010
C2: N1 1.460, C3 1.524, H9 1.097, H10 1.090
C3: C2 1.524, C4 1.498, H11 1.092, H12 1.092
C4: C3 1.498, C5 1.332, H13 1.087
C5: C4 1.332, O6 1.363, H14 1.081
O6: C5 1.363, H15 0.961

Double bond: C4=C5

SMILES: NCC/C=C/O